# Calculated deprotonation enthalpies (gas phase, 298.15 K, from a machine-learned potential, ±1.8 kJ/mol)

## CC=C=CCC#N

| ion formed | atom | deprotonation enthalpy (kJ/mol) |
| --- | --- | --- |
| CC=C=C[CH-]C#N | C | 1489.8 |

## CC=C=CCC(=O)O

| ion formed | atom | deprotonation enthalpy (kJ/mol) |
| --- | --- | --- |
| CC=C=CCC(=O)[O-] | O | 1430.6 |
| CC=C=C[CH-]C(=O)O | C | 1481.3 |

## CC=C=CCCO

| ion formed | atom | deprotonation enthalpy (kJ/mol) |
| --- | --- | --- |
| CC=C=CCC[O-] | O | 1560.9 |